Calculated reaction enthalpies from bond strengths (gas phase, 298.15 K, bond dissociation enthalpies in kcal/mol, machine-learned potential, ±0.5 kcal/mol)

FC(F)c1ccc[nH]1 + chlorine (ClCl) → FC(F)(Cl)c1ccc[nH]1 + hydrogen chloride (Cl)
Broken: C-H in FC(F)c1ccc[nH]1 95.2, Cl-Cl in chlorine (ClCl) 57.8
Formed: C-Cl in FC(F)(Cl)c1ccc[nH]1 78.6, H-Cl in hydrogen chloride (Cl) 103.0
ΔH = 153.0 - 181.6 = -28.6 kcal/mol